**Tautomers, computed (isolated molecules, 298.15 K, ±0.3 to 0.8 kcal/mol)**

tautomer A	tautomer B	ΔH (A to B) (kcal/mol)	ΔG (A to B) (kcal/mol)
CC(=O)C1COCO1	CC(O)=C1COCO1	8.4	8.4
CC(=O)C1COCO1	C=C(O)C1COCO1	10.5	11.0
Fc1nnn[nH]1	Fc1nn[nH]n1	-4.1	-4.0
C#CCC(=O)OCC(=O)O	C#CC=C(O)OCC(=O)O	18.1	18.4
C#CCC(=O)OCC(=O)O	C#CCC(=O)OC=C(O)O	24.8	25.2
O=C1OC(S)CC1Cc1ccccc1	OC1=C(Cc2ccccc2)CC(S)O1	23.1	22.7
CC(=O)Oc1cc(C(C)C)oc1CN	C=C(O)Oc1cc(C(C)C)oc1CN	23.9	25.5
Sc1cc2cccc(-c3ccccc3)c2[nH]1	S=C1Cc2cccc(-c3ccccc3)c2N1	-2.3	-1.8
Sc1cc2cccc(-c3ccccc3)c2[nH]1	SC1=Nc2c(cccc2-c2ccccc2)C1	6.1	6.4
CCC1CCC(=O)C(C2CC2)C1	CCC1CC=C(O)C(C2CC2)C1	9.5	10.0
CCC1CCC(=O)C(C2CC2)C1	CCC1CCC(O)=C(C2CC2)C1	7.2	7.5
CC(=O)Oc1cc(S(C)(=O)=O)cc(C(C)(C)C)n1	C=C(O)Oc1cc(S(C)(=O)=O)cc(C(C)(C)C)n1	22.3	23.4
O=CCOC(=O)NCc1ccccc1	O=C(NCc1ccccc1)OC=CO	7.2	7.5
O=CCOC(=O)NCc1ccccc1	O=CCOC(O)=NCc1ccccc1	20.1	20.1
O=CCOC(=O)NCc1ccccc1	OC=COC(O)=NCc1ccccc1	26.0	26.2
C=CCC(C=C)NC=C	C=CCC(C=C)N=CC	-4.8	-5.5
CC(=O)c1cccc(C=CCS(C)(=O)=O)c1	C=C(O)c1cccc(C=CCS(C)(=O)=O)c1	12.2	12.5
C=C(S)COC=CC#CC	CC#CC=COCC(C)=S	-2.3	-2.3
C=C(S)COC=CC#CC	CC#CC=COC=C(C)S	-3.3	-3.8